# Bond lengths and angles, calculated (isolated molecules, atoms numbered as in the SMILES, hydrogens last)

## N#CCS(=O)(=O)NCS

{"bond": "N1#C2", "length_angstrom": 1.156}
{"bond": "C2-C3", "length_angstrom": 1.454}
{"bond": "C3-S4", "length_angstrom": 1.801}
{"bond": "S4=O5", "length_angstrom": 1.423}
{"bond": "S4=O6", "length_angstrom": 1.421}
{"bond": "S4-N7", "length_angstrom": 1.622}
{"bond": "N7-C8", "length_angstrom": 1.446}
{"bond": "C8-S9", "length_angstrom": 1.822}

{"angle": "N1-C2-C3", "value_degrees": 176.1}
{"angle": "C2-C3-S4", "value_degrees": 110.4}
{"angle": "C3-S4-O5", "value_degrees": 105.6}
{"angle": "C3-S4-O6", "value_degrees": 106.2}
{"angle": "C3-S4-N7", "value_degrees": 106.9}
{"angle": "O5-S4-O6", "value_degrees": 123.1}
{"angle": "O5-S4-N7", "value_degrees": 107.3}
{"angle": "O6-S4-N7", "value_degrees": 106.8}
{"angle": "S4-N7-C8", "value_degrees": 122.0}
{"angle": "N7-C8-S9", "value_degrees": 117.2}

## CC(=O)c1nc(CCO)oc1/N=C/c1cc(C)cnn1

{"bond": "C1-C2", "length_angstrom": 1.503}
{"bond": "C2=O3", "length_angstrom": 1.217}
{"bond": "C2-C4", "length_angstrom": 1.473}
{"bond": "C4:N5", "length_angstrom": 1.395}
{"bond": "N5:C6", "length_angstrom": 1.292}
{"bond": "C6-C7", "length_angstrom": 1.485}
{"bond": "C7-C8", "length_angstrom": 1.523}
{"bond": "C8-O9", "length_angstrom": 1.410}
{"bond": "C6:O10", "length_angstrom": 1.353}
{"bond": "O10:C11", "length_angstrom": 1.366}
{"bond": "C11-N12", "length_angstrom": 1.369}
{"bond": "N12=C13", "length_angstrom": 1.281}
{"bond": "C13-C14", "length_angstrom": 1.467}
{"bond": "C14:C15", "length_angstrom": 1.398}
{"bond": "C15:C16", "length_angstrom": 1.375}
{"bond": "C16-C17", "length_angstrom": 1.497}
{"bond": "C16:C18", "length_angstrom": 1.402}
{"bond": "C18:N19", "length_angstrom": 1.328}
{"bond": "N19:N20", "length_angstrom": 1.331}
{"bond": "C11:C4", "length_angstrom": 1.373}
{"bond": "N20:C14", "length_angstrom": 1.334}

{"angle": "C1-C2-O3", "value_degrees": 122.2}
{"angle": "C1-C2-C4", "value_degrees": 116.2}
{"angle": "O3-C2-C4", "value_degrees": 121.6}
{"angle": "C2-C4-N5", "value_degrees": 121.2}
{"angle": "C2-C4-C11", "value_degrees": 130.3}
{"angle": "N5-C4-C11", "value_degrees": 108.2}
{"angle": "C4-N5-C6", "value_degrees": 105.2}
{"angle": "N5-C6-C7", "value_degrees": 128.0}
{"angle": "N5-C6-O10", "value_degrees": 113.7}
{"angle": "C7-C6-O10", "value_degrees": 118.3}
{"angle": "C6-C7-C8", "value_degrees": 111.4}
{"angle": "C7-C8-O9", "value_degrees": 112.4}
{"angle": "C6-O10-C11", "value_degrees": 105.5}
{"angle": "O10-C11-N12", "value_degrees": 113.8}

## C=C/C=C(\C(=O)C#N)c1ccc(N)cc1

{"bond": "C1=C2", "length_angstrom": 1.341}
{"bond": "C2-C3", "length_angstrom": 1.447}
{"bond": "C3=C4", "length_angstrom": 1.356}
{"bond": "C4-C5", "length_angstrom": 1.480}
{"bond": "C5=O6", "length_angstrom": 1.211}
{"bond": "C5-C7", "length_angstrom": 1.484}
{"bond": "C7#N8", "length_angstrom": 1.157}
{"bond": "C4-C9", "length_angstrom": 1.475}
{"bond": "C9:C10", "length_angstrom": 1.398}
{"bond": "C10:C11", "length_angstrom": 1.385}
{"bond": "C11:C12", "length_angstrom": 1.397}
{"bond": "C12-N13", "length_angstrom": 1.390}
{"bond": "C12:C14", "length_angstrom": 1.398}
{"bond": "C14:C15", "length_angstrom": 1.385}
{"bond": "C15:C9", "length_angstrom": 1.397}

{"angle": "C1-C2-C3", "value_degrees": 120.8}
{"angle": "C2-C3-C4", "value_degrees": 128.3}
{"angle": "C3-C4-C5", "value_degrees": 120.5}
{"angle": "C3-C4-C9", "value_degrees": 121.5}
{"angle": "C5-C4-C9", "value_degrees": 117.9}
{"angle": "C4-C5-O6", "value_degrees": 126.2}
{"angle": "C4-C5-C7", "value_degrees": 115.7}
{"angle": "O6-C5-C7", "value_degrees": 118.0}
{"angle": "C5-C7-N8", "value_degrees": 176.6}
{"angle": "C4-C9-C10", "value_degrees": 120.9}
{"angle": "C4-C9-C15", "value_degrees": 121.2}
{"angle": "C10-C9-C15", "value_degrees": 117.9}
{"angle": "C9-C10-C11", "value_degrees": 121.3}
{"angle": "C10-C11-C12", "value_degrees": 120.5}

## Cc1nc(O[C@@H](C[C@@H](O)N(C)C)c2nccs2)no1

{"bond": "C1-C2", "length_angstrom": 1.480}
{"bond": "C2:N3", "length_angstrom": 1.298}
{"bond": "N3:C4", "length_angstrom": 1.370}
{"bond": "C4-O5", "length_angstrom": 1.329}
{"bond": "O5-C6", "length_angstrom": 1.438}
{"bond": "C6-C7", "length_angstrom": 1.525}
{"bond": "C7-C8", "length_angstrom": 1.528}
{"bond": "C8-O9", "length_angstrom": 1.426}
{"bond": "C8-N10", "length_angstrom": 1.437}
{"bond": "N10-C11", "length_angstrom": 1.456}
{"bond": "N10-C12", "length_angstrom": 1.458}
{"bond": "C6-C13", "length_angstrom": 1.499}
{"bond": "C13:N14", "length_angstrom": 1.305}
{"bond": "N14:C15", "length_angstrom": 1.373}
{"bond": "C15:C16", "length_angstrom": 1.361}
{"bond": "C16:S17", "length_angstrom": 1.711}
{"bond": "C4:N18", "length_angstrom": 1.306}
{"bond": "N18:O19", "length_angstrom": 1.409}
{"bond": "O19:C2", "length_angstrom": 1.331}
{"bond": "S17:C13", "length_angstrom": 1.719}

{"angle": "C1-C2-N3", "value_degrees": 128.2}
{"angle": "C1-C2-O19", "value_degrees": 118.1}
{"angle": "N3-C2-O19", "value_degrees": 113.7}
{"angle": "C2-N3-C4", "value_degrees": 101.4}
{"angle": "N3-C4-O5", "value_degrees": 123.9}
{"angle": "N3-C4-N18", "value_degrees": 116.0}
{"angle": "O5-C4-N18", "value_degrees": 120.1}
{"angle": "C4-O5-C6", "value_degrees": 116.5}
{"angle": "O5-C6-C7", "value_degrees": 109.7}
{"angle": "O5-C6-C13", "value_degrees": 105.4}
{"angle": "C7-C6-C13", "value_degrees": 113.6}
{"angle": "C6-C7-C8", "value_degrees": 113.2}
{"angle": "C7-C8-O9", "value_degrees": 111.3}
{"angle": "C7-C8-N10", "value_degrees": 110.9}